# Heats of reaction (calculated, gas phase, 298.15 K, ±3 kJ/mol)

reaction	heat of reaction (kJ/mol)
CC(C)(C)CC(=O)C=CCC=O + O ⇌ CC(C)(C)CC(O)(O)C=CCC=O	-3
C#CCC(=O)F + ClCl ⇌ C#CC(Cl)C(=O)F + Cl	-85
CN(C)CC(=O)CC(O)c1ccc(Cl)cc1 + [H][H] ⇌ CN(C)CC(O)CC(O)c1ccc(Cl)cc1	-72
CON(C)C(=O)O + O ⇌ CNOC + O=C(O)O	16
NC(C(=O)OC[N+](=O)[O-])C(F)(F)F + C ⇌ CC(N)C(=O)OC[N+](=O)[O-] + FC(F)F	9
NCCC(N)C(N)=O + ClCl ⇌ NCC(Cl)C(N)C(N)=O + Cl	-135
Nc1cc2cccc(S)c2[nH]1 + ClCl ⇌ Nc1[nH]c2c(S)cccc2c1Cl + Cl	-120
O=CCC(=O)C[N+](=O)[O-] + ClCl ⇌ O=CC(Cl)C(=O)C[N+](=O)[O-] + Cl	-96
CC(=O)c1cccc(C(=O)CC=O)c1 + O[N+](=O)[O-] ⇌ CC(=O)c1cccc(C(=O)CC=O)c1[N+](=O)[O-] + O	-73
C=CCC1OC1C#N + C ⇌ C=C + CCC1OC1C#N	19
COc1coc(OC)n1 + ClCl ⇌ COc1nc(OC)c(Cl)o1 + Cl	-100
C=CCNC(=O)N[SiH3] + C ⇌ C=C + CCNC(=O)N[SiH3]	18